**Bond dissociation enthalpies, calculated (isolated molecules, 298.15 K, machine-learned potential, ±2 kJ/mol)**

**N#Cc1cc(Cl)ccn1**

{"bond": "C-C", "radicals_formed": "[C]#N + Clc1c[c]ncc1", "bond_dissociation_enthalpy_kj_per_mol": 523}
{"bond": "C-Cl", "radicals_formed": "N#Cc1c[c]ccn1 + [Cl]", "bond_dissociation_enthalpy_kj_per_mol": 401}
{"bond": "C-H", "radicals_formed": "N#Cc1[c]c(Cl)ccn1 + [H]", "bond_dissociation_enthalpy_kj_per_mol": 487}
{"bond": "C-H", "radicals_formed": "N#Cc1cc(Cl)[c]cn1 + [H]", "bond_dissociation_enthalpy_kj_per_mol": 484}
{"bond": "C-H", "radicals_formed": "N#Cc1cc(Cl)c[c]n1 + [H]", "bond_dissociation_enthalpy_kj_per_mol": 454}

**C=COC(=O)CP(C)C**

{"bond": "C-O", "radicals_formed": "[CH]=C + CP(C)CC([O])=O", "bond_dissociation_enthalpy_kj_per_mol": 419}
{"bond": "C-O", "radicals_formed": "C=C[O] + CP(C)C[C]=O", "bond_dissociation_enthalpy_kj_per_mol": 319}
{"bond": "C-C", "radicals_formed": "C=CO[C]=O + [CH2]P(C)C", "bond_dissociation_enthalpy_kj_per_mol": 378}
{"bond": "C-P", "radicals_formed": "[CH2]C(=O)OC=C + C[P]C", "bond_dissociation_enthalpy_kj_per_mol": 296}
{"bond": "C-P", "radicals_formed": "C=COC(=O)C[P]C + [CH3]", "bond_dissociation_enthalpy_kj_per_mol": 315}
{"bond": "C-H", "radicals_formed": "[CH]=COC(=O)CP(C)C + [H]", "bond_dissociation_enthalpy_kj_per_mol": 477}
{"bond": "C-H", "radicals_formed": "C=[C]OC(=O)CP(C)C + [H]", "bond_dissociation_enthalpy_kj_per_mol": 472}
{"bond": "C-H", "radicals_formed": "C=COC(=O)[CH]P(C)C + [H]", "bond_dissociation_enthalpy_kj_per_mol": 383}
{"bond": "C-H", "radicals_formed": "[CH2]P(C)CC(=O)OC=C + [H]", "bond_dissociation_enthalpy_kj_per_mol": 411}

**COP(OC)OCC1CCC1**

{"bond": "C-O", "radicals_formed": "[CH3] + COP([O])OCC1CCC1", "bond_dissociation_enthalpy_kj_per_mol": 241}
{"bond": "O-P", "radicals_formed": "C[O] + CO[P]OCC1CCC1", "bond_dissociation_enthalpy_kj_per_mol": 398}
{"bond": "O-P", "radicals_formed": "CO[P]OC + [O]CC1CCC1", "bond_dissociation_enthalpy_kj_per_mol": 400}
{"bond": "C-O", "radicals_formed": "COP([O])OC + [CH2]C1CCC1", "bond_dissociation_enthalpy_kj_per_mol": 245}
{"bond": "C-C", "radicals_formed": "[CH2]OP(OC)OC + [CH]1CCC1", "bond_dissociation_enthalpy_kj_per_mol": 375}
{"bond": "C-H", "radicals_formed": "[CH2]OP(OC)OCC1CCC1 + [H]", "bond_dissociation_enthalpy_kj_per_mol": 409}
{"bond": "C-H", "radicals_formed": "COP(OC)O[CH]C1CCC1 + [H]", "bond_dissociation_enthalpy_kj_per_mol": 399}
{"bond": "C-H", "radicals_formed": "COP(OC)OC[C]1CCC1 + [H]", "bond_dissociation_enthalpy_kj_per_mol": 416}
{"bond": "C-H", "radicals_formed": "COP(OC)OCC1[CH]CC1 + [H]", "bond_dissociation_enthalpy_kj_per_mol": 421}
{"bond": "C-H", "radicals_formed": "COP(OC)OCC1C[CH]C1 + [H]", "bond_dissociation_enthalpy_kj_per_mol": 417}

**COCC=NOC(C)=O**

{"bond": "C-O", "radicals_formed": "[CH3] + CC(=O)ON=CC[O]", "bond_dissociation_enthalpy_kj_per_mol": 355}
{"bond": "C-O", "radicals_formed": "C[O] + [CH2]C=NOC(C)=O", "bond_dissociation_enthalpy_kj_per_mol": 297}
{"bond": "C-C", "radicals_formed": "[CH2]OC + [CH]=NOC(C)=O", "bond_dissociation_enthalpy_kj_per_mol": 389}
{"bond": "N-O", "radicals_formed": "COCC=[N] + CC([O])=O", "bond_dissociation_enthalpy_kj_per_mol": 212}
{"bond": "C-O", "radicals_formed": "COCC=N[O] + C[C]=O", "bond_dissociation_enthalpy_kj_per_mol": 306}
{"bond": "C-C", "radicals_formed": "COCC=NO[C]=O + [CH3]", "bond_dissociation_enthalpy_kj_per_mol": 388}
{"bond": "C-H", "radicals_formed": "[CH2]OCC=NOC(C)=O + [H]", "bond_dissociation_enthalpy_kj_per_mol": 406}
{"bond": "C-H", "radicals_formed": "CO[CH]C=NOC(C)=O + [H]", "bond_dissociation_enthalpy_kj_per_mol": 339}
{"bond": "C-H", "radicals_formed": "COC[C]=NOC(C)=O + [H]", "bond_dissociation_enthalpy_kj_per_mol": 438}
{"bond": "C-H", "radicals_formed": "[CH2]C(=O)ON=CCOC + [H]", "bond_dissociation_enthalpy_kj_per_mol": 413}

**CN(C)C1CC(N(C)C)C(=O)O1**

{"bond": "C-N", "radicals_formed": "[CH3] + C[N]C1CC(N(C)C)C(=O)O1", "bond_dissociation_enthalpy_kj_per_mol": 341}
{"bond": "C-N", "radicals_formed": "C[N]C + CN(C)C1C[CH]OC1=O", "bond_dissociation_enthalpy_kj_per_mol": 349}
{"bond": "C-N", "radicals_formed": "CN(C)C1C[CH]C(=O)O1 + C[N]C", "bond_dissociation_enthalpy_kj_per_mol": 303}
{"bond": "C-N", "radicals_formed": "C[N]C1CC(N(C)C)OC1=O + [CH3]", "bond_dissociation_enthalpy_kj_per_mol": 323}
{"bond": "C-H", "radicals_formed": "[CH2]N(C)C1CC(N(C)C)C(=O)O1 + [H]", "bond_dissociation_enthalpy_kj_per_mol": 397}
{"bond": "C-H", "radicals_formed": "CN(C)[C]1CC(N(C)C)C(=O)O1 + [H]", "bond_dissociation_enthalpy_kj_per_mol": 394}
{"bond": "C-H", "radicals_formed": "CN(C)C1[CH]C(N(C)C)C(=O)O1 + [H]", "bond_dissociation_enthalpy_kj_per_mol": 411}
{"bond": "C-H", "radicals_formed": "CN(C)[C]1CC(N(C)C)OC1=O + [H]", "bond_dissociation_enthalpy_kj_per_mol": 333}
{"bond": "C-H", "radicals_formed": "[CH2]N(C)C1CC(N(C)C)OC1=O + [H]", "bond_dissociation_enthalpy_kj_per_mol": 391}

**COC1CC(CO)CO1**

{"bond": "C-O", "radicals_formed": "[CH3] + [O]C1CC(CO)CO1", "bond_dissociation_enthalpy_kj_per_mol": 356}
{"bond": "C-O", "radicals_formed": "C[O] + OCC1C[CH]OC1", "bond_dissociation_enthalpy_kj_per_mol": 382}
{"bond": "C-C", "radicals_formed": "COC1C[CH]CO1 + [CH2]O", "bond_dissociation_enthalpy_kj_per_mol": 363}
{"bond": "C-O", "radicals_formed": "[CH2]C1COC(OC)C1 + [OH]", "bond_dissociation_enthalpy_kj_per_mol": 401}
{"bond": "C-H", "radicals_formed": "[CH2]OC1CC(CO)CO1 + [H]", "bond_dissociation_enthalpy_kj_per_mol": 409}
{"bond": "C-H", "radicals_formed": "CO[C]1CC(CO)CO1 + [H]", "bond_dissociation_enthalpy_kj_per_mol": 412}
{"bond": "C-H", "radicals_formed": "COC1[CH]C(CO)CO1 + [H]", "bond_dissociation_enthalpy_kj_per_mol": 425}
{"bond": "C-H", "radicals_formed": "COC1C[C](CO)CO1 + [H]", "bond_dissociation_enthalpy_kj_per_mol": 412}
{"bond": "C-H", "radicals_formed": "COC1CC([CH]O)CO1 + [H]", "bond_dissociation_enthalpy_kj_per_mol": 389}
{"bond": "O-H", "radicals_formed": "COC1CC(C[O])CO1 + [H]", "bond_dissociation_enthalpy_kj_per_mol": 444}
{"bond": "C-H", "radicals_formed": "COC1CC(CO)[CH]O1 + [H]", "bond_dissociation_enthalpy_kj_per_mol": 399}

**O=C(O)C1CCCSC1**

{"bond": "C-O", "radicals_formed": "O=[C]C1CCCSC1 + [OH]", "bond_dissociation_enthalpy_kj_per_mol": 455}
{"bond": "C-C", "radicals_formed": "O=[C]O + [CH]1CCCSC1", "bond_dissociation_enthalpy_kj_per_mol": 378}
{"bond": "O-H", "radicals_formed": "[O]C(=O)C1CCCSC1 + [H]", "bond_dissociation_enthalpy_kj_per_mol": 458}
{"bond": "C-H", "radicals_formed": "O=C(O)[C]1CCCSC1 + [H]", "bond_dissociation_enthalpy_kj_per_mol": 376}
{"bond": "C-H", "radicals_formed": "O=C(O)C1[CH]CCSC1 + [H]", "bond_dissociation_enthalpy_kj_per_mol": 420}
{"bond": "C-H", "radicals_formed": "O=C(O)C1C[CH]CSC1 + [H]", "bond_dissociation_enthalpy_kj_per_mol": 411}
{"bond": "C-H", "radicals_formed": "O=C(O)C1CC[CH]SC1 + [H]", "bond_dissociation_enthalpy_kj_per_mol": 391}
{"bond": "C-H", "radicals_formed": "O=C(O)C1[CH]SCCC1 + [H]", "bond_dissociation_enthalpy_kj_per_mol": 394}

**CC(F)CCN**

{"bond": "C-C", "radicals_formed": "[CH3] + NCC[CH]F", "bond_dissociation_enthalpy_kj_per_mol": 387}
{"bond": "C-F", "radicals_formed": "C[CH]CCN + [F]", "bond_dissociation_enthalpy_kj_per_mol": 483}
{"bond": "C-C", "radicals_formed": "C[CH]F + [CH2]CN", "bond_dissociation_enthalpy_kj_per_mol": 384}
{"bond": "C-C", "radicals_formed": "[CH2]C(C)F + [CH2]N", "bond_dissociation_enthalpy_kj_per_mol": 350}
{"bond": "C-N", "radicals_formed": "[CH2]CC(C)F + [NH2]", "bond_dissociation_enthalpy_kj_per_mol": 359}
{"bond": "C-H", "radicals_formed": "[CH2]C(F)CCN + [H]", "bond_dissociation_enthalpy_kj_per_mol": 431}
{"bond": "C-H", "radicals_formed": "C[C](F)CCN + [H]", "bond_dissociation_enthalpy_kj_per_mol": 412}
{"bond": "C-H", "radicals_formed": "CC(F)[CH]CN + [H]", "bond_dissociation_enthalpy_kj_per_mol": 419}
{"bond": "C-H", "radicals_formed": "CC(F)C[CH]N + [H]", "bond_dissociation_enthalpy_kj_per_mol": 386}
{"bond": "N-H", "radicals_formed": "CC(F)CC[NH] + [H]", "bond_dissociation_enthalpy_kj_per_mol": 415}